Computed reaction thermochemistry (gas phase, 298.15 K, from a machine-learned potential, ±4 kJ/mol):

reaction: ΔH (kJ/mol); Gibbs energy of reaction (kJ/mol)
CC(=O)C(C)Cc1ccccc1 + C (methane) ⇌ CCC(C)=O (2-butanone) + CCc1ccccc1 (ethylbenzene): 19.3; 5.6
CC(=O)Nc1cc2cnncc2c(OC(F)(F)F)c1[N+](=O)[O-] + O (water) ⇌ CC(=O)O (acetic acid) + Nc1cc2cnncc2c(OC(F)(F)F)c1[N+](=O)[O-]: -1.7; -8.1
C=Cc1c(Cl)ncc(C(C)=O)c1O + ClCl (chlorine) ⇌ C=Cc1c(Cl)nc(Cl)c(C(C)=O)c1O + Cl (hydrogen chloride): -104.1; -100.1
CN(c1cc2c(cn1)OCC2)c1ccn[nH]1 + ClCl (chlorine) ⇌ CN(c1cc2c(cn1)OC(Cl)C2)c1ccn[nH]1 + Cl (hydrogen chloride): -134.4; -130.8